## Calculated tautomers (isolated molecules, 298.15 K, ±0.6 kcal/mol)

| tautomer A | tautomer B | ΔH (A to B) (kcal/mol) | ΔG (A to B) (kcal/mol) | B at equilibrium (%) |
| --- | --- | --- | --- | --- |
| N=C1CSC(Cc2ccccc2)=N1 | Nc1csc(Cc2ccccc2)n1 | -7.3 | -6.9 | >99 |
| NC1=CSC(=Cc2ccccc2)N1 | Nc1csc(Cc2ccccc2)n1 | -18.9 | -18.9 | >99 |
| N=C1CSC(=Cc2ccccc2)N1 | Nc1csc(Cc2ccccc2)n1 | -11.3 | -10.8 | >99 |
| NC1=NC(=Cc2ccccc2)SC1 | Nc1csc(Cc2ccccc2)n1 | -5.9 | -5.9 | >99 |
| C=C1NC=CC(P(C)C)=C1C(O)C1CCC1 | Cc1nccc(P(C)C)c1C(O)C1CCC1 | -21.6 | -21.8 | >99 |
| O=Cc1cccc(C(O)=NCC(=O)O)c1 | O=Cc1cccc(C(=O)NCC(=O)O)c1 | -12.6 | -13.6 | >99 |
| O=Cc1cccc(C(O)=NC=C(O)O)c1 | O=Cc1cccc(C(=O)NCC(=O)O)c1 | -30.8 | -31.1 | >99 |
| O=Cc1cccc(C(=O)NC=C(O)O)c1 | O=Cc1cccc(C(=O)NCC(=O)O)c1 | -19.7 | -20.8 | >99 |
| CCC=C(O)N(C)C[N+](=O)[O-] | CCCC(=O)N(C)C[N+](=O)[O-] | -22.9 | -22.6 | >99 |
| CCC=C(O)N(C)C=[N+]([O-])O | CCCC(=O)N(C)C[N+](=O)[O-] | -37.7 | -37.0 | >99 |
| CCCC(=O)N(C)C=[N+]([O-])O | CCCC(=O)N(C)C[N+](=O)[O-] | -14.3 | -13.7 | >99 |